# Calculated electron affinities of radicals (isolated molecules, 298.15 K, ±0.02 eV)

| radical | anion | electron affinity (eV) |
| --- | --- | --- |
| O=C([CH]B(O)O)C=Cc1ccco1 | O=C(C=Cc1ccco1)[CH-]B(O)O | 2.817 |
| [O]B(O)CC(=O)C=Cc1ccco1 | O=C(C=Cc1ccco1)CB([O-])O | 3.230 |